# Calculated isomers (gas phase, 298.15 K, ±0.018 eV)

## C5H9BrNOP

isomer: enthalpy above the lowest of these (eV)
CP(C)[C@@H]1C(=O)N[C@H]1Br: 0.000
CP(C)CC(=O)/N=C\Br: 0.155
CP(C)C[C@@](O)(Br)C#N: 0.265

## C6H12N2O

CN1CC[C@@H](N)CC1=O: 0.000
CN(C)[C@@H]1CCC(=O)N1: 0.233
N[C@@H]1CCC(=O)[C@@H](N)C1: 0.246
CC(C)[C@@H]1C(=O)N[C@H]1N: 0.371
CC[C@@H]1C(=O)N[C@H]1CN: 0.615